**Computed conformers (gas phase, atoms numbered as in the SMILES, hydrogens last, from a machine-learned potential, ±0.004 eV)**

O=C(O)/C=C/[C@@H]1C[C@@H]1S

conformer  shape                                                                   relative energy (eV)
1          O1-C2-O3-H10 0°; O1-C2-C4-C5 -1°; C4-C5-C6-C7 -145°; C7-C8-S9-H17 70°   0.000
2          O1-C2-O3-H10 0°; O1-C2-C4-C5 -1°; C4-C5-C6-C7 8°; C7-C8-S9-H17 -144°    0.046
3          O1-C2-O3-H10 0°; O1-C2-C4-C5 178°; C4-C5-C6-C7 5°; C7-C8-S9-H17 -144°   0.066
4          O1-C2-O3-H10 0°; O1-C2-C4-C5 -180°; C4-C5-C6-C7 -19°; C7-C8-S9-H17 74°  0.086
5          O1-C2-O3-H10 0°; O1-C2-C4-C5 0°; C4-C5-C6-C7 -6°; C7-C8-S9-H17 -48°     0.110

O=C(O)/C=C/[C@@H]1C[C@H]1S

conformer  shape                                                                   relative energy (eV)
1          O1-C2-O3-H10 0°; O1-C2-C4-C5 1°; C4-C5-C6-C7 -147°; C7-C8-S9-H17 144°   0.000
2          O1-C2-O3-H10 0°; O1-C2-C4-C5 0°; C4-C5-C6-C7 19°; C7-C8-S9-H17 148°     0.062
3          O1-C2-O3-H10 0°; O1-C2-C4-C5 -179°; C4-C5-C6-C7 21°; C7-C8-S9-H17 148°  0.077
4          O1-C2-O3-H10 0°; O1-C2-C4-C5 -1°; C4-C5-C6-C7 -8°; C7-C8-S9-H17 -73°    0.080
5          O1-C2-O3-H10 0°; O1-C2-C4-C5 1°; C4-C5-C6-C7 78°; C7-C8-S9-H17 -73°     0.088

O=C(O)/C=C\[C@@H]1C[C@@H]1S

conformer  shape                                                                      relative energy (eV)
1          O1-C2-O3-H10 0°; O1-C2-C4-C5 0°; C4-C5-C6-C7 -145°; C7-C8-S9-H17 -146°     0.000
2          O1-C2-O3-H10 0°; O1-C2-C4-C5 2°; C4-C5-C6-C7 -143°; C7-C8-S9-H17 69°       0.029
3          O1-C2-O3-H10 0°; O1-C2-C4-C5 -178°; C4-C5-C6-C7 -144°; C7-C8-S9-H17 -144°  0.072
4          O1-C2-O3-H10 0°; O1-C2-C4-C5 -179°; C4-C5-C6-C7 -144°; C7-C8-S9-H17 71°    0.101

O=C(O)/C=C\[C@@H]1C[C@H]1S

conformer  shape                                                                   relative energy (eV)
1          O1-C2-O3-H10 0°; O1-C2-C4-C5 -2°; C4-C5-C6-C7 -149°; C7-C8-S9-H17 142°  0.000
2          O1-C2-O3-H10 0°; O1-C2-C4-C5 1°; C4-C5-C6-C7 -145°; C7-C8-S9-H17 -74°   0.015
3          O1-C2-O3-H10 0°; O1-C2-C4-C5 4°; C4-C5-C6-C7 35°; C7-C8-S9-H17 148°     0.157

CO[C@@H](O)[C@@H](c1nsc(Cl)n1)C(F)(F)F

conformer  shape                                                                                                                      relative energy (eV)
1          C1-O2-C3-O4 66°; O2-C3-O4-H20 68°; O2-C3-C5-C6 -50°; C3-C5-C6-N7 127°; C3-C5-C12-F13 55°; hydrogen bond O4-H···N11 2.05 Å  0.000
2          C1-O2-C3-O4 67°; O2-C3-O4-H20 69°; O2-C3-C5-C6 -50°; C3-C5-C6-N7 -62°; C3-C5-C12-F13 176°; hydrogen bond O4-H···N7 2.10 Å  0.037
3          C1-O2-C3-O4 71°; O2-C3-O4-H20 61°; O2-C3-C5-C6 61°; C3-C5-C6-N7 -131°; C3-C5-C12-F13 -166°                                 0.047
4          C1-O2-C3-O4 71°; O2-C3-O4-H20 61°; O2-C3-C5-C6 64°; C3-C5-C6-N7 47°; C3-C5-C12-F13 -166°                                   0.062

CO[C@@H](O)[C@H](c1nsc(Cl)n1)C(F)(F)F

conformer  shape                                                                                                                       relative energy (eV)
1          C1-O2-C3-O4 63°; O2-C3-O4-H20 71°; O2-C3-C5-C6 -57°; C3-C5-C6-N7 134°; C3-C5-C12-F13 -50°; hydrogen bond O4-H···N11 2.04 Å  0.000
2          C1-O2-C3-O4 63°; O2-C3-O4-H20 72°; O2-C3-C5-C6 -60°; C3-C5-C6-N7 -46°; C3-C5-C12-F13 -53°; hydrogen bond O4-H···N7 2.04 Å   0.030
3          C1-O2-C3-O4 71°; O2-C3-O4-H20 58°; O2-C3-C5-C6 -175°; C3-C5-C6-N7 120°; C3-C5-C12-F13 -79°                                  0.120
4          C1-O2-C3-O4 71°; O2-C3-O4-H20 57°; O2-C3-C5-C6 -175°; C3-C5-C6-N7 -63°; C3-C5-C12-F13 -76°                                  0.144